**Computed reaction energies (gas phase, 298.15 K, ±0.7 kcal/mol)**

reaction                                                                                type                                                reaction enthalpy (kcal/mol)
NC1CCC(C=O)NCCC1Cl + hydrogen ([H][H]) → NC1CCC(CO)NCCC1Cl                              hydrogenation of the C=O bond                       -15.7
NC1CCC(C=O)NCCC1Cl + chlorine (ClCl) → NC1CCC(Cl)(C=O)NCCC1Cl + hydrogen chloride (Cl)  chlorination of a saturated carbon                  -31.8
CS(=O)CCB(O)O + chlorine (ClCl) → O=S(CCl)CCB(O)O + hydrogen chloride (Cl)              chlorination of a saturated carbon                  -23.4
CS(=O)CCB(O)O + methane (C) → CCB(O)O + dimethyl sulfoxide (CS(C)=O)                    exchange of groups with methane                     9.6
CC(=O)NC1CCC(OC(C)=O)CC1 + methane (C) → ethane (CC) + CC(=O)NC1CCC(OC=O)CC1            exchange of groups with methane                     10.0
CC(=O)NC1CCC(OC(C)=O)CC1 + water (O) → CC(=O)NC1CCC(O)CC1 + acetic acid (CC(=O)O)       hydrolysis of the C(=O)-O bond                      4.2
CC#CCC(=NC)c1cccs1 + chlorine (ClCl) → CN=C(CC#CCCl)c1cccs1 + hydrogen chloride (Cl)    chlorination of a saturated carbon                  -24.1
CC#CCC(=NC)c1cccs1 + hydrogen ([H][H]) → CC#CCC(NC)c1cccs1                              hydrogenation of the C=N bond                       -20.8
CC1CCC(c2ccccc2)C1 + chlorine (ClCl) → CC1CC(c2ccccc2)CC1Cl + hydrogen chloride (Cl)    chlorination of a saturated carbon                  -32.1
CC1CCC(c2ccccc2)C1 + chlorine (ClCl) → ClCC1CCC(c2ccccc2)C1 + hydrogen chloride (Cl)    chlorination of a saturated carbon                  -29.3
O=CCOC(=O)NCCO + hydrogen cyanide (C#N) → N#CC(O)COC(=O)NCCO                            addition of hydrogen cyanide to the carbonyl group  -16.0
O=CCOC(=O)NCCO + methane (C) → CCNC(=O)OCC=O + methanol (CO)                            exchange of groups with methane                     6.7